Tautomeric equilibria, computed (isolated molecules, 298.15 K, ±0.4 kcal/mol)

tautomer A,tautomer B,ΔH (A to B) (kcal/mol),ΔG (A to B) (kcal/mol),B at equilibrium (%)
O=C(O)CCO[SiH2]CF,OC(O)=CCO[SiH2]CF,23.8,24.3,<1
O=C(O)CCO[SiH2]c1ccc(Cl)cc1,OC(O)=CCO[SiH2]c1ccc(Cl)cc1,23.6,23.5,<1
O=C(O)CCO[SiH3],OC(O)=CCO[SiH3],22.9,22.9,<1
O=C(O)C[SiH2]OCCCO,OCCCO[SiH2]C=C(O)O,20.0,21.0,<1
O=CCO[SiH2]B(O)O,OC=CO[SiH2]B(O)O,3.5,4.5,<1
O=CCO[SiH2]CO,OC=CO[SiH2]CO,4.1,4.3,<1